A molecule relaxed and distorted, calculated positions (Å). Atoms in the order of the SMILES, hydrogens last

## OB(O)NC(=S)Nc1ccco1

1.25 eV higher:
O1: at (0.58, -1.71, 3.31)
B2: at (0.23, -0.62, 2.61)
O3: at (-0.19, 0.52, 3.21)
N4: at (0.25, -0.53, 1.15)
C5: at (0.61, -1.47, 0.25)
S6: at (1.13, -3.02, 0.61)
N7: at (0.50, -0.95, -0.93)
C8: at (0.01, 0.10, -1.53)
C9: at (0.49, 1.37, -1.56)
C10: at (-0.55, 2.18, -2.12)
C11: at (-1.57, 1.33, -2.39)
O12: at (-1.26, 0.06, -2.03)
H13: at (0.85, -2.43, 2.71)
H14: at (-0.20, 0.43, 4.17)
H15: at (-0.03, 0.36, 0.76)
H16: at (0.74, -1.83, -1.72)
H17: at (1.47, 1.68, -1.23)
H18: at (-0.54, 3.23, -2.30)
H19: at (-2.54, 1.47, -2.83)

Relaxed:
O1: at (0.58, -1.71, 3.31)
B2: at (0.23, -0.62, 2.61)
O3: at (-0.19, 0.52, 3.21)
N4: at (0.25, -0.53, 1.15)
C5: at (0.61, -1.47, 0.25)
S6: at (1.13, -3.02, 0.61)
N7: at (0.54, -1.09, -1.06)
C8: at (0.01, 0.10, -1.53)
C9: at (0.49, 1.37, -1.56)
C10: at (-0.55, 2.18, -2.12)
C11: at (-1.57, 1.33, -2.39)
O12: at (-1.26, 0.06, -2.03)
H13: at (0.85, -2.43, 2.71)
H14: at (-0.20, 0.43, 4.17)
H15: at (-0.03, 0.36, 0.76)
H16: at (0.74, -1.83, -1.72)
H17: at (1.47, 1.68, -1.23)
H18: at (-0.54, 3.23, -2.30)
H19: at (-2.54, 1.47, -2.83)